**Calculated conformers (gas phase, atoms numbered as in the SMILES, hydrogens last, ±0.4 kJ/mol)**

N#CCCN(C=O)CF

conformer: shape | relative energy (kJ/mol)
1: C2-C3-C4-N5 -60°; C3-C4-N5-C6 -80°; C4-N5-C6-O7 4°; C4-N5-C8-F9 76° | 0.0
2: C2-C3-C4-N5 178°; C3-C4-N5-C6 77°; C4-N5-C6-O7 3°; C4-N5-C8-F9 73° | 4.6
3: C2-C3-C4-N5 -177°; C3-C4-N5-C6 -79°; C4-N5-C6-O7 6°; C4-N5-C8-F9 74° | 8.3
4: C2-C3-C4-N5 -79°; C3-C4-N5-C6 -91°; C4-N5-C6-O7 -2°; C4-N5-C8-F9 -85° | 11.1
5: C2-C3-C4-N5 57°; C3-C4-N5-C6 -103°; C4-N5-C6-O7 -5°; C4-N5-C8-F9 -75° | 12.5

C=C[C@@H](N/C=C/[SiH3])c1ccc(C#N)cc1

1: C1-C2-C3-N4 119°; C2-C3-N4-C5 -164°; C3-N4-C5-C6 -15°; C2-C3-C8-C9 82° | 0.0
2: C1-C2-C3-N4 -120°; C2-C3-N4-C5 -166°; C3-N4-C5-C6 3°; C2-C3-C8-C9 83° | 1.7
3: C1-C2-C3-N4 124°; C2-C3-N4-C5 -62°; C3-N4-C5-C6 -152°; C2-C3-C8-C9 -79° | 8.1
4: C1-C2-C3-N4 122°; C2-C3-N4-C5 62°; C3-N4-C5-C6 17°; C2-C3-C8-C9 26° | 9.5

C=C[C@@H](N/C=C\[SiH3])c1ccc(C#N)cc1

1: C1-C2-C3-N4 -123°; C2-C3-N4-C5 -170°; C3-N4-C5-C6 -152°; C2-C3-C8-C9 83° | 0.0
2: C1-C2-C3-N4 119°; C2-C3-N4-C5 -175°; C3-N4-C5-C6 153°; C2-C3-C8-C9 93° | 0.9
3: C1-C2-C3-N4 125°; C2-C3-N4-C5 -61°; C3-N4-C5-C6 -151°; C2-C3-C8-C9 98° | 2.1
4: C1-C2-C3-N4 115°; C2-C3-N4-C5 -70°; C3-N4-C5-C6 153°; C2-C3-C8-C9 28° | 3.4

Fc1ccc([C@@H]2[C@H]3[C@@H]([SiH3])[C@@H]23)cc1

conformer: shape; relative energy (kJ/mol)
1: C4-C5-C6-C7 34°; 0.0
2: C4-C5-C6-C7 125°; 7.1

O/N=C/[C@@H](OB(O)c1cc(Br)cnn1)Sc1cc[nH]n1

conformer: shape | relative energy (kJ/mol)
1: H21-O1-N2-C3 179°; N2-C3-C4-O5 127°; C3-C4-O5-B6 -150°; C4-O5-B6-O7 17°; O5-B6-O7-H24 178°; hydrogen bond O7-H···N14 2.25 Å | 0.0
2: H21-O1-N2-C3 179°; N2-C3-C4-O5 128°; C3-C4-O5-B6 -144°; C4-O5-B6-O7 2°; O5-B6-O7-H24 179°; hydrogen bond O7-H···N14 2.25 Å | 11.0
3: H21-O1-N2-C3 179°; N2-C3-C4-O5 127°; C3-C4-O5-B6 -179°; C4-O5-B6-O7 -173°; O5-B6-O7-H24 -177°; hydrogen bond O7-H···N14 2.07 Å | 28.4
4: H21-O1-N2-C3 -178°; N2-C3-C4-O5 94°; C3-C4-O5-B6 -85°; C4-O5-B6-O7 20°; O5-B6-O7-H24 7°; hydrogen bond O7-H···N2 2.10 Å | 38.2

O=C(O)[C@@H](Cc1ccccc1)Cc1ccncc1

1: O1-C2-O3-H19 1°; O1-C2-C4-C5 -63°; C2-C4-C5-C6 -58°; C4-C5-C6-C7 97°; C2-C4-C12-C13 63° | 0.0
2: O1-C2-O3-H19 0°; O1-C2-C4-C5 -40°; C2-C4-C5-C6 -68°; C4-C5-C6-C7 -83°; C2-C4-C12-C13 171° | 1.2
3: O1-C2-O3-H19 0°; O1-C2-C4-C5 -122°; C2-C4-C5-C6 67°; C4-C5-C6-C7 105°; C2-C4-C12-C13 171° | 3.5
4: O1-C2-O3-H19 1°; O1-C2-C4-C5 -6°; C2-C4-C5-C6 -173°; C4-C5-C6-C7 -124°; C2-C4-C12-C13 -67° | 4.0
5: O1-C2-O3-H19 0°; O1-C2-C4-C5 102°; C2-C4-C5-C6 -170°; C4-C5-C6-C7 72°; C2-C4-C12-C13 62° | 4.4